Computed bond strengths (isolated molecules, 298.15 K, machine-learned potential, ±0.5 kcal/mol):

CC(C)c1ccncc1C(C)C:

{"bond": "C-C", "radicals_formed": "[CH3] (methyl radical) + C[CH]c1ccncc1C(C)C", "bond_dissociation_enthalpy_kcal_per_mol": 76.5}
{"bond": "C-C", "radicals_formed": "C[CH]C (isopropyl radical) + CC(C)c1[c]ccnc1", "bond_dissociation_enthalpy_kcal_per_mol": 97.8}
{"bond": "C-C", "radicals_formed": "CC(C)c1[c]cncc1 + C[CH]C (isopropyl radical)", "bond_dissociation_enthalpy_kcal_per_mol": 99.0}
{"bond": "C-C", "radicals_formed": "C[CH]c1cnccc1C(C)C + [CH3] (methyl radical)", "bond_dissociation_enthalpy_kcal_per_mol": 76.0}
{"bond": "C-H", "radicals_formed": "[CH2]C(C)c1ccncc1C(C)C + [H] (hydrogen atom)", "bond_dissociation_enthalpy_kcal_per_mol": 101.4}
{"bond": "C-H", "radicals_formed": "C[C](C)c1ccncc1C(C)C + [H] (hydrogen atom)", "bond_dissociation_enthalpy_kcal_per_mol": 90.8}
{"bond": "C-H", "radicals_formed": "CC(C)c1[c]cncc1C(C)C + [H] (hydrogen atom)", "bond_dissociation_enthalpy_kcal_per_mol": 111.6}
{"bond": "C-H", "radicals_formed": "CC(C)c1c[c]ncc1C(C)C + [H] (hydrogen atom)", "bond_dissociation_enthalpy_kcal_per_mol": 107.3}
{"bond": "C-H", "radicals_formed": "CC(C)c1[c]nccc1C(C)C + [H] (hydrogen atom)", "bond_dissociation_enthalpy_kcal_per_mol": 105.5}
{"bond": "C-H", "radicals_formed": "C[C](C)c1cnccc1C(C)C + [H] (hydrogen atom)", "bond_dissociation_enthalpy_kcal_per_mol": 90.7}
{"bond": "C-H", "radicals_formed": "[CH2]C(C)c1cnccc1C(C)C + [H] (hydrogen atom)", "bond_dissociation_enthalpy_kcal_per_mol": 101.0}

CC(C)(C)c1ccc([SiH3])cc1:

{"bond": "C-C", "radicals_formed": "[CH3] (methyl radical) + C[C](C)c1ccc([SiH3])cc1", "bond_dissociation_enthalpy_kcal_per_mol": 75.6}
{"bond": "C-C", "radicals_formed": "C[C](C)C (tert-butyl radical) + [SiH3]c1cc[c]cc1", "bond_dissociation_enthalpy_kcal_per_mol": 98.3}
{"bond": "C-Si", "radicals_formed": "CC(C)(C)c1cc[c]cc1 + [SiH3]", "bond_dissociation_enthalpy_kcal_per_mol": 98.4}
{"bond": "C-H", "radicals_formed": "[CH2]C(C)(C)c1ccc([SiH3])cc1 + [H] (hydrogen atom)", "bond_dissociation_enthalpy_kcal_per_mol": 102.3}
{"bond": "C-H", "radicals_formed": "CC(C)(C)c1[c]cc([SiH3])cc1 + [H] (hydrogen atom)", "bond_dissociation_enthalpy_kcal_per_mol": 111.1}
{"bond": "C-H", "radicals_formed": "CC(C)(C)c1c[c]c([SiH3])cc1 + [H] (hydrogen atom)", "bond_dissociation_enthalpy_kcal_per_mol": 110.9}
{"bond": "Si-H", "radicals_formed": "CC(C)(C)c1ccc([SiH2])cc1 + [H] (hydrogen atom)", "bond_dissociation_enthalpy_kcal_per_mol": 90.1}

COC(=O)N1CCC(C(N)=O)CC1=O:

{"bond": "C-O", "radicals_formed": "[CH3] (methyl radical) + NC(=O)C1CCN(C([O])=O)C(=O)C1", "bond_dissociation_enthalpy_kcal_per_mol": 82.5}
{"bond": "C-O", "radicals_formed": "C[O] (methoxy radical) + NC(=O)C1CCN([C]=O)C(=O)C1", "bond_dissociation_enthalpy_kcal_per_mol": 96.1}
{"bond": "C-N", "radicals_formed": "CO[C]=O + NC(=O)C1CC[N]C(=O)C1", "bond_dissociation_enthalpy_kcal_per_mol": 96.5}
{"bond": "C-C", "radicals_formed": "COC(=O)N1CC[CH]CC1=O + N[C]=O", "bond_dissociation_enthalpy_kcal_per_mol": 84.5}
{"bond": "C-N", "radicals_formed": "COC(=O)N1CCC([C]=O)CC1=O + [NH2] (amino radical)", "bond_dissociation_enthalpy_kcal_per_mol": 99.5}
{"bond": "C-H", "radicals_formed": "[CH2]OC(=O)N1CCC(C(N)=O)CC1=O + [H] (hydrogen atom)", "bond_dissociation_enthalpy_kcal_per_mol": 99.7}
{"bond": "C-H", "radicals_formed": "COC(=O)N1[CH]CC(C(N)=O)CC1=O + [H] (hydrogen atom)", "bond_dissociation_enthalpy_kcal_per_mol": 94.2}
{"bond": "C-H", "radicals_formed": "COC(=O)N1C[CH]C(C(N)=O)CC1=O + [H] (hydrogen atom)", "bond_dissociation_enthalpy_kcal_per_mol": 98.8}
{"bond": "C-H", "radicals_formed": "COC(=O)N1CC[C](C(N)=O)CC1=O + [H] (hydrogen atom)", "bond_dissociation_enthalpy_kcal_per_mol": 91.1}
{"bond": "N-H", "radicals_formed": "COC(=O)N1CCC(C([NH])=O)CC1=O + [H] (hydrogen atom)", "bond_dissociation_enthalpy_kcal_per_mol": 112.4}
{"bond": "C-H", "radicals_formed": "COC(=O)N1CCC(C(N)=O)[CH]C1=O + [H] (hydrogen atom)", "bond_dissociation_enthalpy_kcal_per_mol": 93.5}

C=CCCSSC[N+](=O)[O-]:

{"bond": "C-C", "radicals_formed": "[CH]=C (vinyl radical) + [CH2]CSSC[N+](=O)[O-]", "bond_dissociation_enthalpy_kcal_per_mol": 99.5}
{"bond": "C-C", "radicals_formed": "[CH2]C=C (allyl radical) + [CH2]SSC[N+](=O)[O-]", "bond_dissociation_enthalpy_kcal_per_mol": 71.1}
{"bond": "C-S", "radicals_formed": "[CH2]CC=C + O=[N+]([O-])CS[S]", "bond_dissociation_enthalpy_kcal_per_mol": 64.0}
{"bond": "S-S", "radicals_formed": "C=CCC[S] + O=[N+]([O-])C[S]", "bond_dissociation_enthalpy_kcal_per_mol": 67.5}
{"bond": "C-S", "radicals_formed": "C=CCCS[S] + [CH2][N+](=O)[O-]", "bond_dissociation_enthalpy_kcal_per_mol": 56.8}
{"bond": "C-H", "radicals_formed": "[CH]=CCCSSC[N+](=O)[O-] + [H] (hydrogen atom)", "bond_dissociation_enthalpy_kcal_per_mol": 111.2}
{"bond": "C-H", "radicals_formed": "C=[C]CCSSC[N+](=O)[O-] + [H] (hydrogen atom)", "bond_dissociation_enthalpy_kcal_per_mol": 108.2}
{"bond": "C-H", "radicals_formed": "C=C[CH]CSSC[N+](=O)[O-] + [H] (hydrogen atom)", "bond_dissociation_enthalpy_kcal_per_mol": 85.2}
{"bond": "C-H", "radicals_formed": "C=CC[CH]SSC[N+](=O)[O-] + [H] (hydrogen atom)", "bond_dissociation_enthalpy_kcal_per_mol": 94.6}
{"bond": "C-H", "radicals_formed": "C=CCCSS[CH][N+](=O)[O-] + [H] (hydrogen atom)", "bond_dissociation_enthalpy_kcal_per_mol": 91.0}
{"bond": "C-N", "radicals_formed": "[CH2]SSCCC=C + O=[N+][O-]", "bond_dissociation_enthalpy_kcal_per_mol": 53.0}

CNCO:

{"bond": "C-N", "radicals_formed": "[CH3] (methyl radical) + [NH]CO", "bond_dissociation_enthalpy_kcal_per_mol": 82.3}
{"bond": "C-N", "radicals_formed": "C[NH] + [CH2]O", "bond_dissociation_enthalpy_kcal_per_mol": 84.4}
{"bond": "C-O", "radicals_formed": "[CH2]NC + [OH] (hydroxyl radical)", "bond_dissociation_enthalpy_kcal_per_mol": 91.3}
{"bond": "C-H", "radicals_formed": "[CH2]NCO + [H] (hydrogen atom)", "bond_dissociation_enthalpy_kcal_per_mol": 92.2}
{"bond": "N-H", "radicals_formed": "C[N]CO + [H] (hydrogen atom)", "bond_dissociation_enthalpy_kcal_per_mol": 95.6}
{"bond": "C-H", "radicals_formed": "CN[CH]O + [H] (hydrogen atom)", "bond_dissociation_enthalpy_kcal_per_mol": 94.4}
{"bond": "O-H", "radicals_formed": "CNC[O] + [H] (hydrogen atom)", "bond_dissociation_enthalpy_kcal_per_mol": 104.8}

CCNC(=O)CN(C)C:

{"bond": "C-C", "radicals_formed": "[CH3] (methyl radical) + [CH2]NC(=O)CN(C)C", "bond_dissociation_enthalpy_kcal_per_mol": 83.1}
{"bond": "C-N", "radicals_formed": "[CH2]C (ethyl radical) + CN(C)CC([NH])=O", "bond_dissociation_enthalpy_kcal_per_mol": 99.4}
{"bond": "C-N", "radicals_formed": "CC[NH] + CN(C)C[C]=O", "bond_dissociation_enthalpy_kcal_per_mol": 97.9}
{"bond": "C-C", "radicals_formed": "CCN[C]=O + [CH2]N(C)C", "bond_dissociation_enthalpy_kcal_per_mol": 81.4}
{"bond": "C-N", "radicals_formed": "[CH2]C(=O)NCC + C[N]C", "bond_dissociation_enthalpy_kcal_per_mol": 78.1}
{"bond": "C-N", "radicals_formed": "CCNC(=O)C[N]C + [CH3] (methyl radical)", "bond_dissociation_enthalpy_kcal_per_mol": 78.0}
{"bond": "C-H", "radicals_formed": "[CH2]CNC(=O)CN(C)C + [H] (hydrogen atom)", "bond_dissociation_enthalpy_kcal_per_mol": 102.2}
{"bond": "C-H", "radicals_formed": "C[CH]NC(=O)CN(C)C + [H] (hydrogen atom)", "bond_dissociation_enthalpy_kcal_per_mol": 92.5}
{"bond": "N-H", "radicals_formed": "CC[N]C(=O)CN(C)C + [H] (hydrogen atom)", "bond_dissociation_enthalpy_kcal_per_mol": 110.5}
{"bond": "C-H", "radicals_formed": "CCNC(=O)[CH]N(C)C + [H] (hydrogen atom)", "bond_dissociation_enthalpy_kcal_per_mol": 89.8}
{"bond": "C-H", "radicals_formed": "[CH2]N(C)CC(=O)NCC + [H] (hydrogen atom)", "bond_dissociation_enthalpy_kcal_per_mol": 93.6}

C#CCC(=O)N=Cc1ccc(C(F)(F)F)cc1:

{"bond": "C-C", "radicals_formed": "[C]#C + [CH2]C(=O)N=Cc1ccc(C(F)(F)F)cc1", "bond_dissociation_enthalpy_kcal_per_mol": 117.7}
{"bond": "C-C", "radicals_formed": "C#C[CH2] + O=[C]N=Cc1ccc(C(F)(F)F)cc1", "bond_dissociation_enthalpy_kcal_per_mol": 52.7}
{"bond": "C-N", "radicals_formed": "C#CC[C]=O + [N]=Cc1ccc(C(F)(F)F)cc1", "bond_dissociation_enthalpy_kcal_per_mol": 79.3}
{"bond": "C-C", "radicals_formed": "[CH]=NC(=O)CC#C + FC(F)(F)c1cc[c]cc1", "bond_dissociation_enthalpy_kcal_per_mol": 108.2}
{"bond": "C-C", "radicals_formed": "C#CCC(=O)N=Cc1cc[c]cc1 + F[C](F)F", "bond_dissociation_enthalpy_kcal_per_mol": 109.8}
{"bond": "C-F", "radicals_formed": "C#CCC(=O)N=Cc1ccc([C](F)F)cc1 + [F] (fluorine atom)", "bond_dissociation_enthalpy_kcal_per_mol": 116.4}
{"bond": "C-H", "radicals_formed": "[C]#CCC(=O)N=Cc1ccc(C(F)(F)F)cc1 + [H] (hydrogen atom)", "bond_dissociation_enthalpy_kcal_per_mol": 133.8}
{"bond": "C-H", "radicals_formed": "C#C[CH]C(=O)N=Cc1ccc(C(F)(F)F)cc1 + [H] (hydrogen atom)", "bond_dissociation_enthalpy_kcal_per_mol": 84.7}
{"bond": "C-H", "radicals_formed": "C#CCC(=O)N=[C]c1ccc(C(F)(F)F)cc1 + [H] (hydrogen atom)", "bond_dissociation_enthalpy_kcal_per_mol": 100.0}
{"bond": "C-H", "radicals_formed": "C#CCC(=O)N=Cc1[c]cc(C(F)(F)F)cc1 + [H] (hydrogen atom)", "bond_dissociation_enthalpy_kcal_per_mol": 114.0}
{"bond": "C-H", "radicals_formed": "C#CCC(=O)N=Cc1c[c]c(C(F)(F)F)cc1 + [H] (hydrogen atom)", "bond_dissociation_enthalpy_kcal_per_mol": 114.3}

C=C(C)[SiH2]OCc1ccc(Cl)cc1:

{"bond": "C-C", "radicals_formed": "C=[C][SiH2]OCc1ccc(Cl)cc1 + [CH3] (methyl radical)", "bond_dissociation_enthalpy_kcal_per_mol": 92.3}
{"bond": "C-Si", "radicals_formed": "C=[C]C + [SiH2]OCc1ccc(Cl)cc1", "bond_dissociation_enthalpy_kcal_per_mol": 98.0}
{"bond": "O-Si", "radicals_formed": "C=C(C)[SiH2] + [O]Cc1ccc(Cl)cc1", "bond_dissociation_enthalpy_kcal_per_mol": 114.7}
{"bond": "C-O", "radicals_formed": "C=C(C)[SiH2][O] + [CH2]c1ccc(Cl)cc1", "bond_dissociation_enthalpy_kcal_per_mol": 83.7}
{"bond": "C-C", "radicals_formed": "[CH2]O[SiH2]C(=C)C + Clc1cc[c]cc1", "bond_dissociation_enthalpy_kcal_per_mol": 101.2}
{"bond": "C-Cl", "radicals_formed": "C=C(C)[SiH2]OCc1cc[c]cc1 + [Cl] (chlorine atom)", "bond_dissociation_enthalpy_kcal_per_mol": 97.1}
{"bond": "C-H", "radicals_formed": "[CH]=C(C)[SiH2]OCc1ccc(Cl)cc1 + [H] (hydrogen atom)", "bond_dissociation_enthalpy_kcal_per_mol": 108.1}
{"bond": "C-H", "radicals_formed": "[CH2]C(=C)[SiH2]OCc1ccc(Cl)cc1 + [H] (hydrogen atom)", "bond_dissociation_enthalpy_kcal_per_mol": 89.0}
{"bond": "Si-H", "radicals_formed": "C=C(C)[SiH]OCc1ccc(Cl)cc1 + [H] (hydrogen atom)", "bond_dissociation_enthalpy_kcal_per_mol": 94.2}
{"bond": "C-H", "radicals_formed": "C=C(C)[SiH2]O[CH]c1ccc(Cl)cc1 + [H] (hydrogen atom)", "bond_dissociation_enthalpy_kcal_per_mol": 83.6}
{"bond": "C-H", "radicals_formed": "C=C(C)[SiH2]OCc1[c]cc(Cl)cc1 + [H] (hydrogen atom)", "bond_dissociation_enthalpy_kcal_per_mol": 113.1}
{"bond": "C-H", "radicals_formed": "C=C(C)[SiH2]OCc1c[c]c(Cl)cc1 + [H] (hydrogen atom)", "bond_dissociation_enthalpy_kcal_per_mol": 114.4}